## Reaction thermochemistry, calculated (gas phase, 298.15 K, ±0.03 eV)

reaction: type; reaction enthalpy (eV); ΔG (eV); log10 K
- COC(=O)c1cscn1 + ClCl ⇌ O=C(OCCl)c1cscn1 + Cl: chlorination of a saturated carbon; -1.211; -1.178; 19.9
- CC(C)(C)CC=CC[N+](=O)[O-] + Cl ⇌ CC(C)(C)CCC(Cl)C[N+](=O)[O-]: addition of hydrogen chloride to the C=C bond; -0.591; -0.111; 1.9
- CSC=CS + BrBr ⇌ CSC(Br)C(S)Br: addition of bromine to the C=C bond; -0.948; -0.447; 7.6
- C=C(C)C1C=CCC1 + [H][H] ⇌ C=C(C)C1CCCC1: hydrogenation of the C=C bond; -1.143; -0.779; 13.2
- CC#CC(N)CN + ClCl ⇌ CC#CC(N)C(N)Cl + Cl: chlorination of a saturated carbon; -1.547; -1.509; 25.5
- CSNC(=O)NCCl + ClCl ⇌ O=C(NCCl)NSCCl + Cl: chlorination of a saturated carbon; -1.115; -1.091; 18.5